**Conformers, computed (gas phase, atoms numbered as in the SMILES, hydrogens last, from a machine-learned potential, ±0.4 kJ/mol)**

C[Si](C)(C)[C@H]1C[C@H](Cl)[C@H]2CCS[C@H]2S[C@@H]1C=O

conformer,shape,energy above the lowest (kJ/mol)
1,C1-Si2-C5-C6 155°; S14-C15-C16-O17 -120°,0.0
2,C1-Si2-C5-C6 -76°; S14-C15-C16-O17 -121°,0.2
3,C1-Si2-C5-C6 59°; S14-C15-C16-O17 -107°,7.3
4,C1-Si2-C5-C6 67°; S14-C15-C16-O17 -104°,8.0
5,C1-Si2-C5-C6 69°; S14-C15-C16-O17 -102°,10.3

C=C/C=C(\CF)C(=O)C(=O)O

conformer,shape,energy above the lowest (kJ/mol)
1,C1-C2-C3-C4 -180°; C3-C4-C5-F6 -23°; C3-C4-C7-O8 -170°; C4-C7-C9-O10 3°; C7-C9-O11-H18 -1°; hydrogen bond O11-H···O8 1.90 Å,0.0
2,C1-C2-C3-C4 -177°; C3-C4-C5-F6 -127°; C3-C4-C7-O8 25°; C4-C7-C9-O10 9°; C7-C9-O11-H18 -2°; hydrogen bond O11-H···O8 1.98 Å,4.4
3,C1-C2-C3-C4 38°; C3-C4-C5-F6 -89°; C3-C4-C7-O8 179°; C4-C7-C9-O10 -1°; C7-C9-O11-H18 0°; hydrogen bond O11-H···O8 1.90 Å,7.4
4,C1-C2-C3-C4 179°; C3-C4-C5-F6 129°; C3-C4-C7-O8 -11°; C4-C7-C9-O10 -46°; C7-C9-O11-H18 178°,11.6

18
C=C/C=C(\CF)C(=O)C(=O)O conformer 1, 0.0 kJ/mol
C 1.183 -0.048 -2.999
C 1.023 -0.617 -1.794
C 0.230 0.049 -0.782
C -0.031 -0.367 0.481
C 0.423 -1.656 1.115
F 0.713 -2.623 0.170
C -0.748 0.487 1.425
O -0.831 0.183 2.610
C -1.444 1.818 1.038
O -1.529 2.278 -0.067
O -1.967 2.404 2.109
H 0.716 0.899 -3.235
H 1.778 -0.518 -3.767
H 1.487 -1.563 -1.571
H -0.190 1.002 -1.073
H 1.317 -1.500 1.719
H -0.361 -2.043 1.761
H -1.772 1.814 2.859

18
C=C/C=C(\CF)C(=O)C(=O)O conformer 2, 4.4 kJ/mol
C -2.154 -0.703 2.610
C -1.192 -0.952 1.710
C -0.680 0.089 0.844
C 0.244 -0.046 -0.131
C 0.940 -1.323 -0.478
F 2.312 -1.089 -0.462
C 0.600 1.184 -0.872
O 0.478 2.303 -0.409
C 1.101 1.092 -2.327
O 1.082 0.089 -2.981
O 1.501 2.271 -2.793
H -2.582 0.286 2.706
H -2.528 -1.477 3.262
H -0.786 -1.951 1.631
H -1.097 1.079 0.989
H 0.734 -2.098 0.255
H 0.682 -1.668 -1.474
H 1.345 2.914 -2.081

18
C=C/C=C(\CF)C(=O)C(=O)O conformer 3, 7.4 kJ/mol
C 1.801 -1.281 -1.860
C 0.479 -1.070 -1.899
C -0.341 -0.605 -0.787
C 0.007 0.315 0.144
C 1.312 1.050 0.121
F 2.285 0.334 0.820
C -0.888 0.673 1.252
O -0.563 1.492 2.098
C -2.302 0.060 1.444
O -2.825 -0.747 0.727
O -2.889 0.555 2.527
H 2.379 -1.117 -0.962
H 2.316 -1.669 -2.727
H -0.067 -1.329 -2.798
H -1.334 -1.027 -0.721
H 1.218 2.016 0.607
H 1.663 1.167 -0.902
H -2.252 1.181 2.916

18
C=C/C=C(\CF)C(=O)C(=O)O conformer 4, 11.6 kJ/mol
C -1.098 -1.711 2.916
C -1.145 -0.880 1.865
C -0.006 -0.702 0.989
C 0.063 0.083 -0.104
C -1.051 0.936 -0.618
F -0.560 2.227 -0.821
C 1.361 0.116 -0.829
O 2.388 -0.358 -0.398
C 1.363 0.705 -2.239
O 0.536 0.410 -3.061
O 2.406 1.503 -2.455
H -0.205 -2.282 3.133
H -1.945 -1.837 3.573
H -2.054 -0.328 1.669
H 0.886 -1.267 1.236
H -1.421 0.581 -1.577
H -1.868 1.007 0.094
H 2.348 1.797 -3.374

CC(=O)NCOCCl

conformer,shape,energy above the lowest (kJ/mol)
1,C1-C2-N4-C5 170°; C2-N4-C5-O6 -93°; N4-C5-O6-C7 66°; C5-O6-C7-Cl8 -91°,0.0
2,C1-C2-N4-C5 -178°; C2-N4-C5-O6 -97°; N4-C5-O6-C7 83°; C5-O6-C7-Cl8 78°,1.8
3,C1-C2-N4-C5 -10°; C2-N4-C5-O6 -72°; N4-C5-O6-C7 -55°; C5-O6-C7-Cl8 -65°,6.1
4,C1-C2-N4-C5 -16°; C2-N4-C5-O6 -76°; N4-C5-O6-C7 179°; C5-O6-C7-Cl8 -72°,9.7
5,C1-C2-N4-C5 -14°; C2-N4-C5-O6 -75°; N4-C5-O6-C7 179°; C5-O6-C7-Cl8 71°,11.8

16
CC(=O)NCOCCl conformer 1, 0.0 kJ/mol
C 0.661 0.124 -2.290
C -0.295 0.152 -1.129
O -1.069 1.072 -0.945
N -0.246 -0.938 -0.296
C -0.947 -0.944 0.950
O -0.165 -0.516 2.057
C 0.216 0.810 2.023
Cl 1.825 1.053 1.223
H 1.358 0.950 -2.166
H 0.101 0.289 -3.207
H 1.218 -0.807 -2.364
H 0.528 -1.570 -0.400
H -1.818 -0.302 0.832
H -1.246 -1.955 1.204
H -0.481 1.432 1.467
H 0.360 1.149 3.041

16
CC(=O)NCOCCl conformer 2, 1.8 kJ/mol
C -0.407 2.393 -0.903
C -0.300 1.191 0.001
O 0.161 1.259 1.124
N -0.786 0.024 -0.521
C -0.803 -1.206 0.215
O 0.298 -2.046 -0.087
C 1.449 -1.736 0.614
Cl 1.380 -2.338 2.312
H 0.486 2.999 -0.784
H -0.534 2.125 -1.950
H -1.264 2.987 -0.589
H -1.069 0.009 -1.483
H -1.684 -1.777 -0.060
H -0.819 -0.965 1.276
H 1.620 -0.666 0.695
H 2.274 -2.253 0.142

16
CC(=O)NCOCCl conformer 3, 6.1 kJ/mol
C 1.848 0.205 1.098
C 0.726 1.185 0.875
O 0.882 2.388 0.905
N -0.520 0.647 0.650
C -0.804 -0.729 0.420
O -0.392 -1.210 -0.861
C -0.886 -0.498 -1.930
Cl -2.685 -0.608 -2.066
H 2.771 0.766 1.190
H 1.678 -0.360 2.014
H 1.919 -0.503 0.274
H -1.241 1.329 0.479
H -1.876 -0.880 0.529
H -0.271 -1.363 1.121
H -0.669 0.566 -1.864
H -0.481 -0.935 -2.833

16
CC(=O)NCOCCl conformer 4, 9.7 kJ/mol
C 0.270 -1.092 -1.745
C 0.889 -1.674 -0.502
O 1.774 -2.502 -0.527
N 0.373 -1.245 0.705
C -0.435 -0.097 0.861
O 0.377 1.083 0.797
C -0.345 2.242 0.926
Cl -1.342 2.605 -0.543
H -0.793 -1.326 -1.792
H 0.772 -1.526 -2.603
H 0.378 -0.008 -1.761
H 0.905 -1.559 1.500
H -1.186 -0.049 0.074
H -0.933 -0.127 1.832
H -1.056 2.210 1.751
H 0.350 3.066 1.028

C=C(C)C/C=C/Br

conformer,shape,energy above the lowest (kJ/mol)
1,C1-C2-C4-C5 -112°; C2-C4-C5-C6 -117°,0.0
2,C1-C2-C4-C5 10°; C2-C4-C5-C6 -116°,0.7
3,C1-C2-C4-C5 -105°; C2-C4-C5-C6 15°,2.2
4,C1-C2-C4-C5 118°; C2-C4-C5-C6 -117°,3.3

16
C=C(C)C/C=C/Br conformer 1, 0.0 kJ/mol
C 0.427 -2.026 0.943
C 0.124 -1.045 0.090
C -1.078 -1.094 -0.803
C 0.979 0.193 -0.015
C 0.259 1.408 0.497
C -0.040 2.446 -0.275
Br -0.963 3.960 0.365
H -0.193 -2.908 1.026
H 1.303 -1.970 1.574
H -0.776 -1.055 -1.851
H -1.727 -0.235 -0.627
H -1.654 -2.003 -0.643
H 1.895 0.048 0.560
H 1.264 0.358 -1.057
H -0.037 1.408 1.539
H 0.218 2.515 -1.321

16
C=C(C)C/C=C/Br conformer 2, 0.7 kJ/mol
C -0.511 -0.862 1.374
C -0.846 -0.360 0.185
C -2.259 -0.364 -0.318
C 0.154 0.274 -0.751
C 1.586 0.095 -0.355
C 2.369 1.117 -0.034
Br 4.173 0.901 0.467
H -1.260 -1.300 2.019
H 0.507 -0.841 1.735
H -2.334 -0.922 -1.254
H -2.596 0.653 -0.526
H -2.936 -0.811 0.406
H 0.004 -0.152 -1.748
H -0.075 1.339 -0.844
H 1.980 -0.913 -0.329
H 2.045 2.146 -0.027

16
C=C(C)C/C=C/Br conformer 3, 2.2 kJ/mol
C 0.657 1.124 1.504
C 0.023 0.117 0.900
C -1.461 -0.073 0.999
C 0.772 -0.898 0.079
C 0.608 -0.740 -1.411
C 0.128 0.355 -1.987
Br -0.035 0.522 -3.858
H 1.730 1.237 1.429
H 0.117 1.855 2.090
H -1.927 0.735 1.559
H -1.917 -0.118 0.009
H -1.689 -1.016 1.498
H 1.837 -0.858 0.318
H 0.432 -1.902 0.350
H 0.923 -1.570 -2.032
H -0.198 1.231 -1.448

16
C=C(C)C/C=C/Br conformer 4, 3.3 kJ/mol
C 0.833 0.753 -1.784
C 0.321 0.794 -0.553
C 0.927 1.622 0.540
C -0.917 0.008 -0.198
C -0.670 -1.020 0.869
C -0.826 -2.319 0.647
Br -0.516 -3.624 1.971
H 1.716 1.321 -2.043
H 0.382 0.150 -2.560
H 0.188 2.310 0.956
H 1.279 0.995 1.360
H 1.770 2.202 0.172
H -1.682 0.704 0.162
H -1.312 -0.478 -1.090
H -0.354 -0.681 1.848
H -1.138 -2.737 -0.298

OCCC[C@H](Br)c1ccncc1

conformer,shape,energy above the lowest (kJ/mol)
1,H13-O1-C2-C3 -173°; O1-C2-C3-C4 -52°; C2-C3-C4-C5 -51°; C3-C4-C5-Br6 -58°; C4-C5-C7-C8 62°,0.0
2,H13-O1-C2-C3 -178°; O1-C2-C3-C4 -66°; C2-C3-C4-C5 76°; C3-C4-C5-Br6 -178°; C4-C5-C7-C8 -115°,0.1
3,H13-O1-C2-C3 -66°; O1-C2-C3-C4 -50°; C2-C3-C4-C5 -50°; C3-C4-C5-Br6 -59°; C4-C5-C7-C8 -113°,1.1
4,H13-O1-C2-C3 179°; O1-C2-C3-C4 -63°; C2-C3-C4-C5 178°; C3-C4-C5-Br6 -177°; C4-C5-C7-C8 54°,1.5
5,H13-O1-C2-C3 -179°; O1-C2-C3-C4 62°; C2-C3-C4-C5 -180°; C3-C4-C5-Br6 -177°; C4-C5-C7-C8 -134°,2.0

C=C[C@H]1N[C@H](C(C)=O)[C@H](F)[C@]2(Br)C[C@H](Br)CO[C@H]12

conformer,shape,energy above the lowest (kJ/mol)
1,C1-C2-C3-N4 128°; N4-C5-C6-C7 -178°,0.0
2,C1-C2-C3-N4 9°; N4-C5-C6-C7 -10°,1.0
3,C1-C2-C3-N4 4°; N4-C5-C6-C7 -167°,4.1
4,C1-C2-C3-N4 116°; N4-C5-C6-C7 26°,7.0
5,C1-C2-C3-N4 20°; N4-C5-C6-C7 11°; C2 on C3 axial; C6 on C5 equatorial; F10 on C9 axial; Br12 on C11 axial; C13 on C11 equatorial; O17 on C18 axial; C9 on C11 axial; Br12 on C11 equatorial; Br15 on C14 axial; C3 on C18 equatorial,8.8